**Electron affinities of radicals, calculated (gas phase, 298.15 K, machine-learned potential, ±0.6 kcal/mol)**

radical: anion; electron affinity (kcal/mol)
- [O]Cc1ccc2cccc(Br)c2c1: [O-]Cc1ccc2cccc(Br)c2c1; 54.4
- C=CCO[CH]C(=O)O: C=CCO[CH-]C(=O)O; 35.1
- C=CCOCC([O])=O: C=CCOCC(=O)[O-]; 84.5
- [C]#CC(O)C(=O)OCc1ccccc1: [C-]#CC(O)C(=O)OCc1ccccc1; 79.2
- C#C[C](O)C(=O)OCc1ccccc1: C#C[C-](O)C(=O)OCc1ccccc1; 43.3
- C#CC([O])C(=O)OCc1ccccc1: C#CC([O-])C(=O)OCc1ccccc1; 68.1
- [CH2]C(=O)c1c[nH]c(C2CC2)n1: [CH2-]C(=O)c1c[nH]c(C2CC2)n1; 39.0
- CC(=O)C1=C[N]C(C2CC2)=N1: CC(=O)c1c[n-]c(C2CC2)n1; 68.8
- [C]#CC1CC(C(=O)O)CCC1C(=O)O: [C-]#CC1CC(C(=O)O)CCC1C(=O)O; 77.0
- C#CC1C[C](C(=O)O)CCC1C(=O)O: C#CC1C[C-](C(=O)O)CCC1C(=O)O; 45.0
- C#CC1CC(C([O])=O)CCC1C(=O)O: C#CC1CC(C(=O)[O-])CCC1C(=O)O; 86.0
- C#CC1CC(C(=O)O)CC[C]1C(=O)O: C#CC1CC(C(=O)O)CC[C-]1C(=O)O; 46.6
- C#CC1CC(C(=O)O)CCC1C([O])=O: C#CC1CC(C(=O)O)CCC1C(=O)[O-]; 84.0
- [CH2]C(=O)CCC(=O)Br: [CH2-]C(=O)CCC(=O)Br; 53.5
- CC(=O)[CH]CC(=O)Br: CC(=O)[CH-]CC(=O)Br; 56.0
- CC(=O)C[CH]C(=O)Br: CC(=O)C[CH-]C(=O)Br; 68.6
- COC(=O)c1cc([S])ccc1Cc1ccccc1: COC(=O)c1cc([S-])ccc1Cc1ccccc1; 60.0